## Computed reaction enthalpies from bond strengths (gas phase, 298.15 K, bond dissociation enthalpies in kcal/mol, ±0.4 kcal/mol)

NCC1CC1=O + hydrogen sulfide, S -> NS + CC1CC1=O: ΔH 8.9 kcal/mol
  broken: N-C in NCC1CC1=O 83.0, S-H in hydrogen sulfide, S 90.9
  formed: N-S in NS 66.6, C-H in CC1CC1=O 98.4

O=C(O)CC1CC1=O + hydrogen, [H][H] -> formic acid, O=CO + CC1CC1=O: ΔH -3.7 kcal/mol
  broken: C-C in O=C(O)CC1CC1=O 89.0, H-H in hydrogen, [H][H] 104.1
  formed: C-H in formic acid, O=CO 98.4, C-H in CC1CC1=O 98.4